## Enthalpies of isomers of C12H14N6O3 (computed, isolated molecules, 298.15 K, machine-learned potential, ±0.9 kcal/mol)

isomer,relative enthalpy (kcal/mol)
CC(=O)N[C@@H]1CO[C@@H](/C=N\c2cn[nH]n2)[C@@H]1C(=O)CC#N,40.0
CCc1nccnc1COc1[nH]nc2c1NCN2C(=O)O,35.7
CN(Cc1nn[nH]n1)C(=O)Oc1cccc2c1NCOC2,35.0
NC(=O)COC(=O)c1cnccc1CCCn1cnnn1,20.2
CCc1nnnn1C(=O)Nc1cc(C(N)=O)c(C)cc1O,0.0